Reaction enthalpies from bond strengths, calculated (gas phase, 298.15 K, bond dissociation enthalpies in kcal/mol, from a machine-learned potential, ±0.5 kcal/mol)

NC=CC(=O)CCF + hydrogen chloride (Cl) → O=C(Cl)CCF + C=CN; broken C-C in NC=CC(=O)CCF 108.1, Cl-H in hydrogen chloride (Cl) 103.0; formed C-Cl in O=C(Cl)CCF 84.2, C-H in C=CN 112.8; ΔH 211.1 - 197.0 = 14.1 kcal/mol

NC(CCO)C(=O)O + hydrogen fluoride (F) → OCCF + glycine (NCC(=O)O); broken C-C in NC(CCO)C(=O)O 73.0, F-H in hydrogen fluoride (F) 136.3; formed C-F in OCCF 113.8, C-H in glycine (NCC(=O)O) 80.3; ΔH 209.3 - 194.1 = 15.2 kcal/mol

N#CCNCS + hydrogen fluoride (F) → N#CCNCF + hydrogen sulfide (S); broken C-S in N#CCNCS 69.4, F-H in hydrogen fluoride (F) 136.3; formed C-F in N#CCNCF 111.9, S-H in hydrogen sulfide (S) 90.9; ΔH 205.7 - 202.8 = 2.9 kcal/mol